Calculated effects of one substituent (isolated molecules, 298.15 K, ±0.5 kcal/mol):

**Bond dissociation enthalpy**

substituent	molecule	product	bond dissociation enthalpy (kcal/mol)
bromo	O=C(NCBr)NCC(F)(F)F	O=C(N[CH]C(F)(F)F)NCBr + [H]	95.3
hydroxymethyl	O=C(NCCO)NCC(F)(F)F	O=C(N[CH]C(F)(F)F)NCCO + [H]	94.9
tert-butyl	CC(C)(C)CNC(=O)NCC(F)(F)F	CC(C)(C)CNC(=O)N[CH]C(F)(F)F + [H]	94.4
aminomethyl	NCCNC(=O)NCC(F)(F)F	NCCNC(=O)N[CH]C(F)(F)F + [H]	94.4
methyl	CCNC(=O)NCC(F)(F)F	CCNC(=O)N[CH]C(F)(F)F + [H]	94.4
mercapto	O=C(NCS)NCC(F)(F)F	O=C(N[CH]C(F)(F)F)NCS + [H]	94.8
cyano	N#CCNC(=O)NCC(F)(F)F	N#CCNC(=O)N[CH]C(F)(F)F + [H]	95.5
amino	NCNC(=O)NCC(F)(F)F	NCNC(=O)N[CH]C(F)(F)F + [H]	94.2
benzyl	O=C(NCCc1ccccc1)NCC(F)(F)F	O=C(N[CH]C(F)(F)F)NCCc1ccccc1 + [H]	95.6
methoxycarbonyl	COC(=O)CNC(=O)NCC(F)(F)F	COC(=O)CNC(=O)N[CH]C(F)(F)F + [H]	94.3
chloro	O=C(NCCl)NCC(F)(F)F	O=C(N[CH]C(F)(F)F)NCCl + [H]	95.8
acetyl	CC(=O)CNC(=O)NCC(F)(F)F	CC(=O)CNC(=O)N[CH]C(F)(F)F + [H]	94.4
nitro	O=C(NC[N+](=O)[O-])NCC(F)(F)F	O=C(N[CH]C(F)(F)F)NC[N+](=O)[O-] + [H]	95.7
hydroxy	O=C(NCO)NCC(F)(F)F	O=C(N[CH]C(F)(F)F)NCO + [H]	95.0
formyl	O=CCNC(=O)NCC(F)(F)F	O=CCNC(=O)N[CH]C(F)(F)F + [H]	94.6
dimethylamino	CN(C)CNC(=O)NCC(F)(F)F	CN(C)CNC(=O)N[CH]C(F)(F)F + [H]	93.8
vinyl	C=CCNC(=O)NCC(F)(F)F	C=CCNC(=O)N[CH]C(F)(F)F + [H]	94.4
ethyl	CCCNC(=O)NCC(F)(F)F	CCCNC(=O)N[CH]C(F)(F)F + [H]	94.4
phenyl	O=C(NCc1ccccc1)NCC(F)(F)F	O=C(N[CH]C(F)(F)F)NCc1ccccc1 + [H]	94.4
carbamoyl	NC(=O)CNC(=O)NCC(F)(F)F	NC(=O)CNC(=O)N[CH]C(F)(F)F + [H]	94.4

**Deprotonation enthalpy**

substituent	molecule	product	deprotonation enthalpy (kcal/mol)
trimethylsilyl	C[Si](C)(C)CSC(=O)CC(=O)O	C[Si](C)(C)CSC(=O)[CH-]C(=O)O	328.0
amino	NCSC(=O)CC(=O)O	NCSC(=O)[CH-]C(=O)O	325.8
carboxymethyl	O=C(O)CCSC(=O)CC(=O)O	O=C(O)[CH-]C(=O)SCCC(=O)O	325.9
2-furyl	O=C(O)CC(=O)SCc1ccco1	O=C(O)[CH-]C(=O)SCc1ccco1	327.4
H	CSC(=O)CC(=O)O	CSC(=O)[CH-]C(=O)O	329.0
chloro	O=C(O)CC(=O)SCCl	O=C(O)[CH-]C(=O)SCCl	321.1
ethyl	CCCSC(=O)CC(=O)O	CCCSC(=O)[CH-]C(=O)O	328.7

substituent	molecule	product	deprotonation enthalpy (kcal/mol)
methylsulfonyl	CC(C)(C)CC(O)CS(C)(=O)=O	CC(C)(C)CC(O)[CH-]S(C)(=O)=O	359.3
azidocarbonyl	CC(C)(C)CC(O)CC(=O)N=[N+]=[N-]	CC(C)(C)CC(O)[CH-]C(=O)N=[N+]=[N-]	347.8
carbamoyl	CC(C)(C)CC(O)CC(N)=O	CC(C)(C)CC(O)[CH-]C(N)=O	365.3
acetyl	CC(=O)CC(O)CC(C)(C)C	CC(=O)[CH-]C(O)CC(C)(C)C	355.7
formyl	CC(C)(C)CC(O)CC=O	CC(C)(C)CC(O)[CH-]C=O	353.0
cyano	CC(C)(C)CC(O)CC#N	CC(C)(C)CC(O)[CH-]C#N	362.9
methoxycarbonyl	COC(=O)CC(O)CC(C)(C)C	COC(=O)[CH-]C(O)CC(C)(C)C	363.7
nitro	CC(C)(C)CC(O)C[N+](=O)[O-]	CC(C)(C)CC(O)[CH-][N+](=O)[O-]	345.5
carboxy	CC(C)(C)CC(O)CC(=O)O	CC(C)(C)CC(O)[CH-]C(=O)O	359.5